**Computed bond dissociation enthalpies of COC(C#N)NC(=O)c1ccccc1 (gas phase, 298.15 K, ±2 kJ/mol)**

{"bond": "C-O", "radicals_formed": "[CH3] + N#CC([O])NC(=O)c1ccccc1", "bond_dissociation_enthalpy_kj_per_mol": 368.7}
{"bond": "C-O", "radicals_formed": "C[O] + N#C[CH]NC(=O)c1ccccc1", "bond_dissociation_enthalpy_kj_per_mol": 299.7}
{"bond": "C-C", "radicals_formed": "CO[CH]NC(=O)c1ccccc1 + [C]#N", "bond_dissociation_enthalpy_kj_per_mol": 456.7}
{"bond": "C-N", "radicals_formed": "CO[CH]C#N + [NH]C(=O)c1ccccc1", "bond_dissociation_enthalpy_kj_per_mol": 344.5}
{"bond": "C-N", "radicals_formed": "COC([NH])C#N + O=[C]c1ccccc1", "bond_dissociation_enthalpy_kj_per_mol": 405.2}
{"bond": "C-C", "radicals_formed": "COC(C#N)N[C]=O + [c]1ccccc1", "bond_dissociation_enthalpy_kj_per_mol": 428.7}
{"bond": "C-H", "radicals_formed": "[CH2]OC(C#N)NC(=O)c1ccccc1 + [H]", "bond_dissociation_enthalpy_kj_per_mol": 409.6}
{"bond": "C-H", "radicals_formed": "CO[C](C#N)NC(=O)c1ccccc1 + [H]", "bond_dissociation_enthalpy_kj_per_mol": 370.7}
{"bond": "N-H", "radicals_formed": "COC(C#N)[N]C(=O)c1ccccc1 + [H]", "bond_dissociation_enthalpy_kj_per_mol": 454.7}
{"bond": "C-H", "radicals_formed": "COC(C#N)NC(=O)c1[c]cccc1 + [H]", "bond_dissociation_enthalpy_kj_per_mol": 463.5}
{"bond": "C-H", "radicals_formed": "COC(C#N)NC(=O)c1c[c]ccc1 + [H]", "bond_dissociation_enthalpy_kj_per_mol": 473.1}
{"bond": "C-H", "radicals_formed": "COC(C#N)NC(=O)c1cc[c]cc1 + [H]", "bond_dissociation_enthalpy_kj_per_mol": 473.2}